Isomers (calculated, isolated molecules, 298.15 K)

**C5H5N3O (±0.008 eV)**

isomer: enthalpy above the lowest of these (eV)
N#C/C=C/C=N/C(N)=O: 0.000
N#C/C=C\C=N\C(N)=O: 0.033
N#C/C=C\C=N/C(N)=O: 0.151
N#C/C=C/C=N\C(N)=O: 0.154

**C11H16O3 (±0.03 eV)**

Cc1ccc(CC(O)(O)CCO)cc1: 0.000
CC(C)(C)O[C@H](O)c1ccccc1O: 0.222
CC(C)(C)COC(=O)Cc1ccco1: 0.516
CO[C@](O)(CCO)c1ccc(C)cc1: 0.537
COCC(O)(O)CCc1ccccc1: 0.613
CC(C)[C@H](O)CC(=O)Cc1ccco1: 0.943
CC(C)(C)CC(=O)[C@H](O)c1ccco1: 0.944
C=C[C@H](CC(=O)O)C[C@@H](C=C)C(C)=O: 0.958
CCC(OC)(OC)Oc1ccccc1: 1.138
CC(=O)C[C@H](O)/C=C/C(=O)C1CCC1: 1.717
C=C[C@H](OC/C=C/OC(C)=O)C(=C)C: 2.277
C=CO[C@H](/C=C/C1CCC1)C(=O)OC: 2.657

**C14H23N3O (±0.012 eV)**

C[C@H](c1cc[nH]n1)N1CCC[C@H]2CCCCO[C@H]21: 0.000
C[C@H](c1cc[nH]n1)N1CCC[C@@H]2CCCCO[C@H]21: 0.009
C[C@H](c1cc[nH]n1)N1CCC[C@@H]2CCCCO[C@@H]21: 0.038
C[C@H](c1cc[nH]n1)N1CCC[C@H]2CCCCO[C@@H]21: 0.134

**C4H5F3O2 (±0.008 eV)**

O[C@H]1C[C@@H]1OC(F)(F)F: 0.000
O[C@H]1C[C@H]1OC(F)(F)F: 0.079

**C11H13BO4 (±0.011 eV)**

C=C(CO/C=C\Oc1ccccc1)B(O)O: 0.000
C=C(CO/C=C/Oc1ccccc1)B(O)O: 0.024

**C6H13NO4S (±0.02 eV)**

CC(=O)OC[C@H](N)CS(C)(=O)=O: 0.000
COC(=O)C[C@H](N)CS(C)(=O)=O: 0.081
COCCC(=O)NCS(C)(=O)=O: 0.374
CN(C)COC(=O)CS(C)(=O)=O: 0.516
CN(C)CC(=O)OCS(C)(=O)=O: 0.940

**CH3NO2 (±0.006 eV)**

N/C=[O+]\[O-]: 0.000
N/C=[O+]/[O-]: 0.568

**C8H12O2 (±0.009 eV)**

C=C[C@H](O)O/C=C\C1CC1: 0.000
C=C[C@H](O)O/C=C/C1CC1: 0.057